Effects of one substituent, calculated (isolated molecules, 298.15 K, ±0.02 eV):

**Bond dissociation enthalpy**

| substituent | molecule | product | bond dissociation enthalpy (eV) |
| --- | --- | --- | --- |
| H | COOc1cccc(C)c1 | COOc1c[c]cc(C)c1 + [H] | 4.877 |
| benzyl | COOc1cccc(CCc2ccccc2)c1 | COOc1c[c]cc(CCc2ccccc2)c1 + [H] | 4.881 |
| cyclopropyl | COOc1cccc(CC2CC2)c1 | COOc1c[c]cc(CC2CC2)c1 + [H] | 4.881 |
| methoxy | COCc1cccc(OOC)c1 | COCc1c[c]cc(OOC)c1 + [H] | 4.888 |
| acetoxy | COOc1cccc(COC(C)=O)c1 | COOc1c[c]cc(COC(C)=O)c1 + [H] | 4.892 |
| methoxycarbonyl | COOc1cccc(CC(=O)OC)c1 | COOc1c[c]cc(CC(=O)OC)c1 + [H] | 4.892 |
| bromo | COOc1cccc(CBr)c1 | COOc1c[c]cc(CBr)c1 + [H] | 4.900 |
| cyano | COOc1cccc(CC#N)c1 | COOc1c[c]cc(CC#N)c1 + [H] | 4.901 |

| substituent | molecule | product | bond dissociation enthalpy (eV) |
| --- | --- | --- | --- |
| methylsulfonyl | COCC(C)S(C)(=O)=O | [CH2]C(COC)S(C)(=O)=O + [H] | 4.378 |
| isopropyl | COCC(C)C(C)C | [CH2]C(COC)C(C)C + [H] | 4.390 |
| tert-butyl | COCC(C)C(C)(C)C | [CH2]C(COC)C(C)(C)C + [H] | 4.398 |
| ethyl | CCC(C)COC | [CH2]C(CC)COC + [H] | 4.400 |
| methylthio | COCC(C)SC | [CH2]C(COC)SC + [H] | 4.403 |
| phenyl | COCC(C)c1ccccc1 | [CH2]C(COC)c1ccccc1 + [H] | 4.403 |
| acetyl | COCC(C)C(C)=O | [CH2]C(COC)C(C)=O + [H] | 4.415 |
| carbamoyl | COCC(C)C(N)=O | [CH2]C(COC)C(N)=O + [H] | 4.417 |
| vinyl | C=CC(C)COC | [CH2]C(C=C)COC + [H] | 4.424 |
| benzyl | COCC(C)Cc1ccccc1 | [CH2]C(COC)Cc1ccccc1 + [H] | 4.427 |
| amino | COCC(C)N | [CH2]C(N)COC + [H] | 4.427 |
| chloro | COCC(C)Cl | [CH2]C(Cl)COC + [H] | 4.434 |
| formyl | COCC(C)C=O | [CH2]C(C=O)COC + [H] | 4.438 |
| methoxycarbonyl | COCC(C)C(=O)OC | [CH2]C(COC)C(=O)OC + [H] | 4.440 |
| ethynyl | C#CC(C)COC | C#CC([CH2])COC + [H] | 4.457 |
| trifluoromethyl | COCC(C)C(F)(F)F | [CH2]C(COC)C(F)(F)F + [H] | 4.460 |
| nitro | COCC(C)[N+](=O)[O-] | [CH2]C(COC)[N+](=O)[O-] + [H] | 4.468 |
| acetoxy | COCC(C)OC(C)=O | [CH2]C(COC)OC(C)=O + [H] | 4.470 |
| cyano | COCC(C)C#N | [CH2]C(C#N)COC + [H] | 4.473 |
| fluoro | COCC(C)F | [CH2]C(F)COC + [H] | 4.480 |

**Deprotonation enthalpy**

| substituent | molecule | product | deprotonation enthalpy (eV) |
| --- | --- | --- | --- |
| methylsulfonyl | C=Cc1ccc2c(S(C)(=O)=O)c[nH]c2c1 | C=Cc1ccc2c(S(C)(=O)=O)c[n-]c2c1 | 14.273 |
| cyano | C=Cc1ccc2c(C#N)c[nH]c2c1 | C=Cc1ccc2c(C#N)c[n-]c2c1 | 14.288 |
| formyl | C=Cc1ccc2c(C=O)c[nH]c2c1 | C=Cc1ccc2c(C=O)c[n-]c2c1 | 14.395 |
| acetyl | C=Cc1ccc2c(C(C)=O)c[nH]c2c1 | C=Cc1ccc2c(C(C)=O)c[n-]c2c1 | 14.486 |
| trifluoromethyl | C=Cc1ccc2c(C(F)(F)F)c[nH]c2c1 | C=Cc1ccc2c(C(F)(F)F)c[n-]c2c1 | 14.503 |
| carbamoyl | C=Cc1ccc2c(C(N)=O)c[nH]c2c1 | C=Cc1ccc2c(C(N)=O)c[n-]c2c1 | 14.547 |
| ethynyl | C#Cc1c[nH]c2cc(C=C)ccc12 | C#Cc1c[n-]c2cc(C=C)ccc12 | 14.657 |
| bromo | C=Cc1ccc2c(Br)c[nH]c2c1 | C=Cc1ccc2c(Br)c[n-]c2c1 | 14.659 |
| acetamido | C=Cc1ccc2c(NC(C)=O)c[nH]c2c1 | C=Cc1ccc2c(NC(C)=O)c[n-]c2c1 | 14.662 |
| mercapto | C=Cc1ccc2c(S)c[nH]c2c1 | C=Cc1ccc2c(S)c[n-]c2c1 | 14.727 |
| acetoxy | C=Cc1ccc2c(OC(C)=O)c[nH]c2c1 | C=Cc1ccc2c(OC(C)=O)c[n-]c2c1 | 14.736 |
| hydroxymethyl | C=Cc1ccc2c(CO)c[nH]c2c1 | C=Cc1ccc2c(CO)c[n-]c2c1 | 14.808 |
| aminomethyl | C=Cc1ccc2c(CN)c[nH]c2c1 | C=Cc1ccc2c(CN)c[n-]c2c1 | 14.896 |
| benzyl | C=Cc1ccc2c(Cc3ccccc3)c[nH]c2c1 | C=Cc1ccc2c(Cc3ccccc3)c[n-]c2c1 | 14.908 |
| cyclopropyl | C=Cc1ccc2c(C3CC3)c[nH]c2c1 | C=Cc1ccc2c(C3CC3)c[n-]c2c1 | 14.992 |
| isopropyl | C=Cc1ccc2c(C(C)C)c[nH]c2c1 | C=Cc1ccc2c(C(C)C)c[n-]c2c1 | 15.001 |
| methoxy | C=Cc1ccc2c(OC)c[nH]c2c1 | C=Cc1ccc2c(OC)c[n-]c2c1 | 15.013 |
| ethyl | C=Cc1ccc2c(CC)c[nH]c2c1 | C=Cc1ccc2c(CC)c[n-]c2c1 | 15.045 |
| methyl | C=Cc1ccc2c(C)c[nH]c2c1 | C=Cc1ccc2c(C)c[n-]c2c1 | 15.076 |
| amino | C=Cc1ccc2c(N)c[nH]c2c1 | C=Cc1ccc2c(N)c[n-]c2c1 | 15.078 |